**Calculated conformers (gas phase, atoms numbered as in the SMILES, hydrogens last, ±0.4 kJ/mol)**

O=C(O)C/C=C/c1cccc(C2CC2)c1:

conformer  shape                                                                                          ΔE (kJ/mol)
1          O1-C2-O3-H16 0°; O1-C2-C4-C5 14°; C2-C4-C5-C6 129°; C5-C6-C7-C8 -164°; C10-C11-C12-C13 -143°   0.00
2          O1-C2-O3-H16 -1°; O1-C2-C4-C5 -16°; C2-C4-C5-C6 -130°; C5-C6-C7-C8 -16°; C10-C11-C12-C13 -35°  0.46

O=C(CCO)Cc1ccc(Cl)cc1:

conformer  shape                                                                                                                     ΔE (kJ/mol)
1          O1-C2-C3-C4 -10°; C2-C3-C4-O5 65°; C3-C4-O5-H18 -65°; O1-C2-C6-C7 101°; C2-C6-C7-C8 113°; hydrogen bond O5-H···O1 2.15 Å  0.00
2          O1-C2-C3-C4 1°; C2-C3-C4-O5 62°; C3-C4-O5-H18 -69°; O1-C2-C6-C7 130°; C2-C6-C7-C8 105°; hydrogen bond O5-H···O1 2.20 Å    1.58
3          O1-C2-C3-C4 8°; C2-C3-C4-O5 -65°; C3-C4-O5-H18 66°; O1-C2-C6-C7 117°; C2-C6-C7-C8 110°; hydrogen bond O5-H···O1 2.16 Å    1.69
4          O1-C2-C3-C4 10°; C2-C3-C4-O5 -65°; C3-C4-O5-H18 65°; O1-C2-C6-C7 124°; C2-C6-C7-C8 -67°; hydrogen bond O5-H···O1 2.13 Å   1.90
5          O1-C2-C3-C4 4°; C2-C3-C4-O5 -64°; C3-C4-O5-H18 67°; O1-C2-C6-C7 -2°; C2-C6-C7-C8 -90°; hydrogen bond O5-H···O1 2.16 Å     4.45